Geometry, calculated (gas phase, Å, at the energy minimum)

**C[Si](C)(C)[C@@H](O)N1CC[C@@H]2SC[C@@H](/C=N/O)[C@@H]2C1, C12H24N2O2SSi**

Rotational constants (GHz): 0.484, 0.253, 0.187

42
C[Si](C)(C)[C@@H](O)N1CC[C@@H]2SC[C@@H](/C=N/O)[C@@H]2C1
H -4.0812 2.3071 -0.4989
H -1.6948 -2.5241 1.1942
C 0.2984 -2.3756 2.0295
H 2.8613 -0.4548 -2.0726
H 0.9074 -1.6149 2.5196
N 2.5045 1.2387 -0.9704
H -1.8725 1.2052 -2.6141
H 1.3592 -2.3973 -1.2486
C 3.4362 -1.8190 0.3824
H 0.5388 -3.8151 0.4482
H 0.6740 2.2637 0.5478
N -0.8024 -0.6632 0.6986
H -2.3684 0.3593 1.4988
H 3.9870 -2.1016 -0.5150
H 2.7707 2.8182 -1.9248
C -1.9678 0.1665 0.4984
C -1.0342 -1.7622 1.6344
C 1.0319 -2.9086 0.8029
H -0.1179 -0.3606 -1.2462
H 0.1520 -3.1851 2.7456
O 2.8288 1.8920 -2.1704
H -0.9387 -1.9072 -1.0055
H -1.5362 -1.3611 2.5146
C 2.5727 -0.0244 -1.1133
S 2.7684 -3.3298 1.1601
H -0.4834 2.6255 1.8333
O -3.0593 -0.5058 -0.1695
C -0.2492 -1.1837 -0.5428
C -1.2347 1.8851 -2.0449
C -3.2662 2.8187 0.0140
H -0.1951 1.6125 -2.2294
C 1.0918 -1.8762 -0.3230
C 2.2428 -0.9260 0.0263
Si -1.6525 1.9077 -0.2167
H 4.1197 -1.3227 1.0665
H -3.2018 3.8346 -0.3785
H -2.9002 -0.4751 -1.1155
C -0.2929 2.7194 0.7627
H -1.3903 2.8841 -2.4581
H -3.5303 2.8855 1.0704
H 1.9554 -0.3136 0.8811
H -0.2310 3.7840 0.5288

**C[Si](C)(C)[C@@H](O)N1CC[C@@H]2SC[C@H](/C=N/O)[C@H]2C1, C12H24N2O2SSi**

Rotational constants (GHz): 0.439, 0.232, 0.170

42
C[Si](C)(C)[C@@H](O)N1CC[C@@H]2SC[C@H](/C=N/O)[C@H]2C1
H -0.1802 4.7125 -1.2470
C 2.1400 -1.9810 0.3105
H 0.5158 -5.0074 0.4560
H 0.3415 -0.3699 1.6047
O -3.6990 -2.7669 0.2020
H 2.2301 -1.9521 1.4010
H 0.6346 -1.6392 -1.1522
C 2.5733 0.4356 0.2520
H -0.4922 2.0520 -2.7611
H -2.5680 0.9901 0.7980
N 1.1659 0.6800 -0.0580
C -2.3120 2.0488 0.8381
H 2.7541 0.4620 1.3392
C 0.7516 2.0259 0.2409
H 2.9745 -0.9379 -1.3673
H -2.2325 2.0701 -2.4668
H 4.0850 -1.0775 0.0019
H -0.7030 4.8427 0.4347
Si -0.9825 2.5276 -0.3831
S 2.4321 -3.6876 -0.2385
H -1.2685 0.6663 -2.0028
H -0.0729 -2.9407 1.5087
C 0.2927 -0.3458 0.5058
C -1.5125 -2.8714 -0.0286
C -1.2710 1.7554 -2.0574
H 1.6771 2.4903 1.9250
N -2.4478 -2.8231 0.8339
H 1.4656 2.6812 -0.2740
O 0.7674 2.3608 1.6482
H -1.7421 -2.8662 -1.0939
H -3.2219 2.6172 0.6372
C 0.6539 -4.1219 -0.1586
C -0.0915 -2.9063 0.4176
H 3.1572 1.2380 -0.2015
H -4.3059 -2.7405 0.9448
C -0.9351 4.3883 -0.5290
C 3.0435 -0.9172 -0.2788
H 0.3058 -4.3402 -1.1679
C 0.6982 -1.6924 -0.0589
H -1.9852 2.2804 1.8521
H -0.7373 -0.1175 0.2346
H -1.8988 4.7773 -0.8612

**C[Si](C)(C)[C@@H](O)N1CC[C@@H]2SC[C@H](/C=N\O)[C@@H]2C1, C12H24N2O2SSi**

Rotational constants (GHz): 0.556, 0.192, 0.169

42
C[Si](C)(C)[C@@H](O)N1CC[C@@H]2SC[C@H](/C=N\O)[C@@H]2C1
H -2.4722 -2.3055 -2.9801
C -0.2599 0.8082 0.8442
H -1.0975 -3.1694 -2.2811
H -0.8891 -0.2619 -5.3456
H 1.4192 1.5170 3.7736
C -0.5692 0.7052 3.8924
H -0.4963 1.1822 -4.4136
C -0.0671 -1.4944 0.2454
C 0.5161 1.5000 3.1608
C 1.0934 -0.7135 2.3470
C -0.8941 0.1198 -1.3767
S -0.2174 -1.0530 3.5825
C 0.8555 0.7204 1.8796
H 0.0262 -2.1810 -0.5959
H 2.0221 -1.6219 0.6579
H 2.6752 4.3199 2.4797
H -0.5535 0.8968 4.9629
O 2.2181 3.4935 2.6489
C -1.0397 0.2367 -4.3870
H 1.7737 1.1111 1.4375
O -2.3059 0.0103 -1.0777
C 1.0837 -1.7250 1.2078
H 2.0501 -0.7658 2.8675
H -0.7780 1.1801 -1.6197
H -0.9504 3.1851 2.9151
H 1.9138 -0.1714 -2.9960
H 1.6506 -1.5843 -4.0218
H -1.5611 0.9465 3.5107
H -1.0200 -1.7080 0.7511
N -0.0258 -0.1252 -0.2536
H -0.2871 1.8179 0.4319
H 1.7312 -1.7596 -2.2658
C 0.0994 2.9161 2.9090
Si -0.4628 -0.8353 -2.9729
C 1.3783 -1.1182 -3.0735
C -1.3940 -2.4601 -3.0534
H -2.5396 -0.9207 -1.0649
N 0.8739 3.9002 2.6627
H -2.1021 0.4632 -4.2879
H 1.0439 -2.7402 1.6064
H -1.2348 0.6164 1.3122
H -1.2068 -2.9323 -4.0197

**C[Si](C)(C)[C@@H](O)N1CC[C@H]2SC[C@@H](/C=N\O)[C@@H]2C1, C12H24N2O2SSi**

Rotational constants (GHz): 0.549, 0.190, 0.158

42
C[Si](C)(C)[C@@H](O)N1CC[C@H]2SC[C@@H](/C=N\O)[C@@H]2C1
H -3.0960 -1.9898 -2.2650
H 3.6775 0.9591 -0.4977
H 1.6348 -0.6183 -0.8488
O 4.3013 -1.0626 0.4852
H 1.2008 1.6504 1.1279
H -2.8702 -0.1575 2.2215
C 3.1967 1.4037 0.3741
H 1.4082 -0.8101 0.8982
C 1.1577 -0.1797 0.0426
H 4.4082 3.1881 0.0080
Si -2.8091 -1.4693 0.1250
C -3.6335 -1.3686 -1.5483
H -2.8220 -3.9338 0.2746
H -0.6420 2.5987 -0.2014
H -0.3721 0.2609 -2.1630
C -0.2128 2.1257 -1.0866
H -4.4342 -0.1124 1.4052
H -0.5172 2.6999 -1.9625
C 1.2957 2.0774 -0.9557
N 4.2621 -0.3941 1.7218
H 3.3066 3.3239 1.3849
H -2.7610 -3.2173 1.8870
H -3.1008 0.8930 0.8299
S 2.1367 3.6667 -0.6944
N -0.2985 -0.1245 -0.0781
C -0.9075 -1.4282 -0.0320
H 3.6763 1.2990 2.5536
O -0.5918 -2.2797 -1.1579
H -0.5167 -1.9051 0.8759
C -3.2057 -3.1232 0.8953
C -0.7222 0.6914 -1.2137
H -1.8105 0.6944 -1.2456
H 1.7107 1.6161 -1.8574
H -4.6584 -1.7380 -1.4816
C -3.3547 -0.0818 1.2473
H 4.7622 -1.8727 0.7134
C 1.6841 1.2281 0.2396
H -3.6732 -0.3534 -1.9423
H -4.2831 -3.2593 0.9986
C 3.7377 0.7643 1.6123
C 3.4214 2.9223 0.3784
H 0.3144 -2.5838 -1.0683

**C[Si](C)(C)[C@@H](O)c1c[nH]nc1C#N, C8H13N3OSi**

Rotational constants (GHz): 0.987, 0.548, 0.451

26
C[Si](C)(C)[C@@H](O)c1c[nH]nc1C#N
C 1.8881 0.5795 -1.4995
H 1.3098 -2.4241 0.6341
C 0.5607 0.6832 0.7120
H 2.3167 1.0615 -3.5212
N -1.9170 3.2939 -0.8571
C -0.9607 -1.1244 2.6302
O 1.7502 0.3459 1.4376
C -0.9856 2.7018 -1.2073
H -0.0425 -1.2700 3.1991
H -1.5864 -2.0085 2.7605
C -2.1227 -0.4960 -0.1500
H -2.8195 -1.3319 -0.0690
H 0.0451 1.5261 1.1881
Si -0.5762 -0.8448 0.8298
H -1.9001 -0.3521 -1.2083
C 0.3594 -2.2915 0.1164
C 0.1659 1.9348 -1.5526
C 0.8709 1.0531 -0.6991
H 2.2991 1.1322 1.4956
H -2.6330 0.3999 0.2062
N 0.6981 2.0024 -2.7763
H -1.4933 -0.2738 3.0571
H 2.6850 -0.1116 -1.2915
H -0.2143 -3.2135 0.2194
N 1.7381 1.1725 -2.7090
H 0.5644 -2.1446 -0.9450

**C[Si](C)(C)[C@@](OC(=O)O)(c1ccccn1)c1ncns1, C12H15N3O3SSi**

Rotational constants (GHz): 0.350, 0.287, 0.279

35
C[Si](C)(C)[C@@](OC(=O)O)(c1ccccn1)c1ncns1
H -3.6612 0.7964 3.1514
H -1.1069 -2.7491 1.5619
H 2.6099 3.2154 -2.8268
C 1.0517 0.4132 2.5138
C 0.7310 2.5542 -2.0329
H -2.5617 -2.1890 0.7437
C 1.0890 -2.3980 -0.9163
C 2.8316 1.6914 -1.3119
S -2.2790 1.8875 0.1972
N 0.0603 1.7664 -1.1880
O 0.8901 1.5995 2.4755
C 2.1468 0.8680 -0.4330
H 3.9109 1.6603 -1.3578
H 1.7096 -1.7857 -1.5708
H 0.9006 -3.3453 -1.4246
H 1.6510 -2.6101 -0.0066
C -1.4279 -1.0635 -2.0669
H -1.7385 -1.9586 -2.6094
C -1.3411 0.6786 0.9791
H -0.7945 -0.4694 -2.7252
H 1.9078 0.4017 4.1512
H -1.7048 -3.6116 0.1363
C -0.0752 0.0520 0.4781
H 2.6714 0.1808 0.2141
O 0.6910 -0.4746 1.5781
N -3.4322 1.8535 1.3782
H 0.1280 3.2073 -2.6502
C -1.5762 -2.6256 0.5864
N -1.9024 0.2745 2.0940
C -3.0588 0.9744 2.2734
O 1.6598 -0.2594 3.4964
Si -0.5279 -1.5626 -0.5181
C 2.1135 2.5561 -2.1310
H -2.3203 -0.4791 -1.8426
C 0.7547 0.9503 -0.3970